**Electron affinities of radicals, calculated (isolated molecules, 298.15 K, from a machine-learned potential, ±0.5 kcal/mol)**

radical	anion	electron affinity (kcal/mol)
CCC([O])CC(C)C	CCC([O-])CC(C)C	48.1
O=Cc1cncc([S])c1	O=Cc1cncc([S-])c1	68.2